**Proton affinities (computed, isolated molecules, 298.15 K, machine-learned potential, ±0.5 kcal/mol)**

COC(=O)CC(O)=CCC#N

ion formed,atom,proton affinity (kcal/mol)
COC(=[OH+])CC(O)=CCC#N,O,203.6
COC(=O)CC(O)=CCC#[NH+],N,199.8
C[OH+]C(=O)CC(O)=CCC#N,O,187.2

FCOCF

ion formed,atom,proton affinity (kcal/mol)
FC[OH+]CF,O,167.1

NCS(=O)(=O)NCCO

ion formed,atom,proton affinity (kcal/mol)
[NH3+]CS(=O)(=O)NCCO,N,219.3
NCS(=O)(=[OH+])NCCO,O,208.0

CC(CC#N)N(C)C

ion formed,atom,proton affinity (kcal/mol)
CC(CC#N)[NH+](C)C,N,225.0
CC(CC#[NH+])N(C)C,N,197.2

C#Cc1nc(CC)c[nH]1

ion formed,atom,proton affinity (kcal/mol)
C#Cc1[nH]cc(CC)[nH+]1,N,229.7

O=C(O)CC=CS

ion formed,atom,proton affinity (kcal/mol)
OC(=[OH+])CC=CS,O,199.4
O=C(O)CC=C[SH2+],S,187.8